Computed conformers of N#C[C@@H](O)/C=C/C(=O)F (isolated molecules, atoms numbered as in the SMILES, hydrogens last, ±0.4 kJ/mol)

conformer  shape                                                     energy above the lowest (kJ/mol)
1          C2-C3-O4-H11 64°; C2-C3-C5-C6 -1°; C5-C6-C7-O8 179°       0.00
2          C2-C3-O4-H11 -58°; C2-C3-C5-C6 -123°; C5-C6-C7-O8 2°      1.24
3          C2-C3-O4-H11 -52°; C2-C3-C5-C6 116°; C5-C6-C7-O8 -179°    5.28
4          C2-C3-O4-H11 53°; C2-C3-C5-C6 119°; C5-C6-C7-O8 179°      5.93
5          C2-C3-O4-H11 -158°; C2-C3-C5-C6 -117°; C5-C6-C7-O8 -180°  7.30